**Isomers, computed (isolated molecules, 298.15 K, from a machine-learned potential, ±0.3 kcal/mol)**

C6H8ClN

isomer: enthalpy above the lowest of these (kcal/mol)
CC#C[C@@H]1C[N@@]1CCl: 0.0
CC#C[C@@H]1C[N@]1CCl: 2.5

C9H12BClN6O7

O=C(O)N(C(=O)c1cc(N(O)B(O)O)[nH]n1)[C@@]1(Cl)CN[C@H]1/C=N/O: 0.0
O=C(O)N(C(=O)c1cc(N(O)B(O)O)[nH]n1)[C@@]1(Cl)CN[C@@H]1/C=N\O: 1.4
O=C(O)N(C(=O)c1cc(N(O)B(O)O)[nH]n1)[C@@]1(Cl)CN[C@@H]1/C=N/O: 2.4
O=C(O)N(C(=O)c1cc(N(O)B(O)O)[nH]n1)[C@@]1(Cl)CN[C@H]1/C=N\O: 5.2